Calculated positions (Å) and forces (eV/Å, ±0.009), a distorted molecule. Atoms in the order of the SMILES, hydrogens last

C=C(C)CC(=O)N(C)C[SiH3]

Energy above the relaxed shape: 8.024 eV

{"atoms": ["C", "C", "C", "C", "C", "O", "N", "C", "C", "Si", "H", "H", "H", "H", "H", "H", "H", "H", "H", "H", "H", "H", "H", "H", "H"],
 "positions": [[0.166, 1.352, -2.56], [1.083, 0.965, -1.663], [1.955, -0.126, -1.613], [0.855, 1.628, -0.256], [0.456, 0.922, 0.945], [1.645, 0.471, 1.526], [-0.67, 0.104, 1.086], [-1.905, 0.325, 0.336], [-0.875, -0.56, 2.236], [-0.458, -2.383, 1.671], [0.272, 0.665, -3.681], [-0.562, 1.868, -2.585], [3.013, 0.441, -1.259], [1.925, -0.935, -0.868], [2.053, -0.442, -2.632], [1.549, 2.201, -0.081], [-0.162, 2.32, -0.308], [-2.469, -0.522, -0.098], [-2.61, 0.898, 0.651], [-1.477, 0.957, -0.699], [-1.944, -0.724, 2.4], [-0.281, -0.364, 3.16], [1.049, -2.763, 1.334], [-1.289, -2.935, 0.351], [-0.532, -3.613, 2.74]],
 "forces": [[10.674, -10.513, -4.577], [-5.222, 2.223, 3.583], [5.557, 0.349, 0.089], [-11.175, -1.583, -3.376], [6.686, -6.606, 1.192], [-5.617, 1.928, -0.48], [0.053, 4.803, -2.717], [5.445, -0.748, -7.182], [-0.077, -5.177, 3.422], [1.38, -3.553, -0.216], [-0.324, 2.143, 3.15], [-8.912, 7.315, 0.452], [-2.102, -1.737, -1.102], [-0.878, 0.486, -0.252], [0.569, -0.913, -0.388], [7.256, 5.766, 2.254], [2.444, -0.672, -0.867], [1.205, -0.445, 0.518], [-3.876, 3.956, 3.302], [-1.557, -2.02, 2.744], [0.079, 0.741, 0.603], [-0.511, 0.416, -1.013], [-1.384, 1.063, 0.018], [0.835, 1.13, 1.747], [-0.548, 1.646, -0.904]]}